# Calculated vibrations of C=Cc1cccc(C(=O)C[N+](=O)[O-])c1, C10H9NO3 (gas phase, harmonic)

Frequencies (harmonic, cm-1): 35, 44, 61, 80, 105, 142, 174, 215, 265, 352, 412, 423, 439, 466, 483, 539, 565, 612, 662, 679, 720, 721, 794, 831, 883, 924, 942, 946, 950, 984, 1007, 1014, 1017, 1059, 1090, 1112, 1186, 1200, 1228, 1301, 1318, 1334, 1340, 1358, 1404, 1460, 1468, 1470, 1523, 1612, 1625, 1653, 1682, 1750, 3109, 3151, 3160, 3180, 3183, 3200, 3201, 3217, 3245
Zero-point energy: 456 kJ/mol
Entropy at 298.15 K (vibrations below 60 cm^-1 counted as 60): 471.4 J/(mol K)
Rotational constants (GHz): 0.902, 0.602, 0.399